Computed tautomers (gas phase, 298.15 K, ±2 kJ/mol)

{"tautomer_a": "C=C(O)OC1CCN(C2CC2)C1", "tautomer_b": "CC(=O)OC1CCN(C2CC2)C1", "delta_h_a_to_b_kj_per_mol": -114, "delta_g_a_to_b_kj_per_mol": -117}
{"tautomer_a": "C=C(O)OC1CCN(CN)C1", "tautomer_b": "CC(=O)OC1CCN(CN)C1", "delta_h_a_to_b_kj_per_mol": -108, "delta_g_a_to_b_kj_per_mol": -112}